Bond dissociation enthalpy by substituent (calculated, isolated molecules, 298.15 K, from a machine-learned potential, ±0.02 eV)

substituent,molecule,product,bond dissociation enthalpy (eV)
dimethylphosphino,C=CCc1cccc(P(C)C)c1,C=CCc1c[c]cc(P(C)C)c1 + [H],4.864
methyl,C=CCc1cccc(C)c1,C=CCc1c[c]cc(C)c1 + [H],4.873
H,allylbenzene (C=CCc1ccccc1),C=CCc1c[c]ccc1 + [H],4.879
acetyl,C=CCc1cccc(C(C)=O)c1,C=CCc1c[c]cc(C(C)=O)c1 + [H],4.882
carboxy,C=CCc1cccc(C(=O)O)c1,C=CCc1c[c]cc(C(=O)O)c1 + [H],4.894
trifluoromethyl,C=CCc1cccc(C(F)(F)F)c1,C=CCc1c[c]cc(C(F)(F)F)c1 + [H],4.908